Computed vibrations (isolated molecules, harmonic)

**CNCC(C)(C)[C@@H]1CCN[C@@H]2CCCCC[C@@H]12, C15H30N2**

Vibrational wavenumbers, cm⁻¹: 44, 84, 101, 103, 132, 143, 176, 181, 225, 228, 253, 263, 281, 287, 295, 306, 324, 339, 362, 375, 384, 397, 434, 452, 486, 508, 520, 541, 590, 628, 771, 792, 802, 820, 830, 850, 853, 870, 897, 934, 944, 944, 962, 974, 986, 994, 1001, 1023, 1034, 1046, 1048, 1085, 1096, 1108, 1123, 1130, 1143, 1149, 1162, 1171, 1181, 1197, 1204, 1230, 1236, 1238, 1255, 1266, 1270, 1291, 1301, 1317, 1323, 1327, 1349, 1353, 1365, 1371, 1378, 1381, 1390, 1396, 1400, 1402, 1404, 1412, 1422, 1427, 1459, 1482, 1484, 1487, 1490, 1492, 1496, 1500, 1500, 1504, 1505, 1509, 1516, 1519, 1521, 1530, 1540, 2889, 2917, 2923, 2963, 2969, 3014, 3015, 3019, 3023, 3024, 3026, 3033, 3037, 3040, 3061, 3063, 3064, 3067, 3072, 3074, 3075, 3093, 3104, 3110, 3120, 3128, 3142, 3164, 3511, 3538
Zero-point energy: 1160 kJ/mol
Entropy at 298.15 K (vibrations below 60 cm^-1 counted as 60): 543.3 J/(mol K)
Rotational constants (GHz): 0.847, 0.271, 0.225

**CNCC(C)(C)[C@@H]1CCN[C@H]2CCCCC[C@@H]21, C15H30N2**

Vibrational wavenumbers, cm⁻¹: 49, 66, 88, 89, 109, 136, 160, 183, 202, 226, 231, 256, 259, 268, 276, 300, 314, 326, 352, 361, 377, 394, 426, 442, 482, 514, 533, 555, 617, 646, 752, 777, 794, 808, 813, 843, 865, 878, 907, 935, 941, 957, 961, 974, 982, 997, 1010, 1014, 1032, 1042, 1053, 1084, 1090, 1103, 1117, 1130, 1142, 1146, 1156, 1175, 1188, 1199, 1212, 1222, 1239, 1246, 1256, 1262, 1284, 1290, 1305, 1313, 1320, 1334, 1346, 1356, 1363, 1371, 1380, 1388, 1393, 1396, 1399, 1401, 1408, 1408, 1420, 1425, 1459, 1479, 1484, 1488, 1490, 1493, 1494, 1500, 1501, 1502, 1508, 1511, 1514, 1518, 1524, 1525, 1530, 2901, 2961, 2965, 2972, 3010, 3016, 3019, 3023, 3025, 3030, 3032, 3034, 3036, 3039, 3046, 3056, 3058, 3062, 3069, 3072, 3072, 3089, 3099, 3102, 3110, 3121, 3128, 3130, 3520, 3533
Zero-point energy: 1159 kJ/mol
Entropy at 298.15 K (vibrations below 60 cm^-1 counted as 60): 554.6 J/(mol K)
Rotational constants (GHz): 0.617, 0.327, 0.258